Proton affinity by substituent (calculated, isolated molecules, 298.15 K, machine-learned potential, ±0.5 kcal/mol)

substituent: molecule; product; proton affinity (kcal/mol)
fluoro: N#CN1CCC(F)CC1=O; N#CN1CCC(F)CC1=[OH+]; 196.3
methyl: CC1CCN(C#N)C(=O)C1; CC1CCN(C#N)C(=[OH+])C1; 200.8
ethynyl: C#CC1CCN(C#N)C(=O)C1; C#CC1CCN(C#N)C(=[OH+])C1; 199.8
methoxy: COC1CCN(C#N)C(=O)C1; COC1CCN(C#N)C(=[OH+])C1; 201.8
methylsulfonyl: CS(=O)(=O)C1CCN(C#N)C(=O)C1; CS(=O)(=O)C1CCN(C#N)C(=[OH+])C1; 200.6
amino: N#CN1CCC(N)CC1=O; N#CN1CCC(N)CC1=[OH+]; 202.9
acetamido: CC(=O)NC1CCN(C#N)C(=O)C1; CC(=O)NC1CCN(C#N)C(=[OH+])C1; 209.1
cyano: N#CC1CCN(C#N)C(=O)C1; N#CC1CCN(C#N)C(=[OH+])C1; 193.2